## Acidities (calculated, isolated molecules, 298.15 K, machine-learned potential, ±2 kJ/mol)

### COc1nnc(S)[nH]1

ion formed: atom | deprotonation enthalpy (kJ/mol)
- COc1nnc([S-])[nH]1: S | 1378.6
- COc1nnc(S)[n-]1: N | 1387.7

### COc1nnc[nH]1

- COc1nnc[n-]1: N | 1414.9

### COc1nncc(N=Cn2ccc(Br)n2)c1C(O)(Cl)S(N)(=O)=O

- COc1nncc(N=Cn2ccc(Br)n2)c1C(O)(Cl)S([NH-])(=O)=O: N | 1361.3

### COc1nncc(S(C)(=O)=O)n1

- [CH2-]S(=O)(=O)c1cnnc(OC)n1: C | 1461.6

### COc1nncn1C#CC1C(N(C)C(F)F)CSC1(F)C(C)=O

- [CH2-]C(=O)C1(F)SCC(N(C)C(F)F)C1C#Cn1cnnc1OC: C | 1453.1

### COc1nncnc1CO

- COc1nncnc1C[O-]: O | 1526.3